**Calculated effects of one substituent (isolated molecules, 298.15 K, ±0.5 kcal/mol)**

Bond dissociation enthalpy:

substituent,molecule,product,bond dissociation enthalpy (kcal/mol)
dimethylamino,CN(C)c1ccccc1Cl,CN(C)c1c[c]ccc1Cl + [H],112.7
tert-butyl,CC(C)(C)c1ccccc1Cl,CC(C)(C)c1c[c]ccc1Cl + [H],113.0
amino,Nc1ccccc1Cl,Nc1c[c]ccc1Cl + [H],113.0
methoxy,COc1ccccc1Cl,COc1c[c]ccc1Cl + [H],113.0
isopropyl,CC(C)c1ccccc1Cl,CC(C)c1c[c]ccc1Cl + [H],113.1
hydroxymethyl,OCc1ccccc1Cl,OCc1c[c]ccc1Cl + [H],113.1
benzyl,Clc1ccccc1Cc1ccccc1,Clc1cc[c]cc1Cc1ccccc1 + [H],113.1
cyclopropyl,Clc1ccccc1C1CC1,Clc1cc[c]cc1C1CC1 + [H],113.1
ethyl,CCc1ccccc1Cl,CCc1c[c]ccc1Cl + [H],113.2
acetamido,CC(=O)Nc1ccccc1Cl,CC(=O)Nc1c[c]ccc1Cl + [H],113.2
aminomethyl,NCc1ccccc1Cl,NCc1c[c]ccc1Cl + [H],113.2
methyl,Cc1ccccc1Cl,Cc1c[c]ccc1Cl + [H],113.2
hydroxy,Oc1ccccc1Cl,Oc1c[c]ccc1Cl + [H],113.2
methylthio,CSc1ccccc1Cl,CSc1c[c]ccc1Cl + [H],113.2
phenyl,Clc1ccccc1-c1ccccc1,Clc1cc[c]cc1-c1ccccc1 + [H],113.3
mercapto,Sc1ccccc1Cl,Sc1c[c]ccc1Cl + [H],113.3
H,Clc1ccccc1,Clc1cc[c]cc1 + [H],113.4
bromo,Clc1ccccc1Br,Clc1cc[c]cc1Br + [H],113.5
acetyl,CC(=O)c1ccccc1Cl,CC(=O)c1c[c]ccc1Cl + [H],113.5
chloro,Clc1ccccc1Cl,Clc1c[c]ccc1Cl + [H],113.5
acetoxy,CC(=O)Oc1ccccc1Cl,CC(=O)Oc1c[c]ccc1Cl + [H],113.6
ethynyl,C#Cc1ccccc1Cl,C#Cc1c[c]ccc1Cl + [H],113.6
carbamoyl,NC(=O)c1ccccc1Cl,NC(=O)c1c[c]ccc1Cl + [H],113.6
formyl,O=Cc1ccccc1Cl,O=Cc1c[c]ccc1Cl + [H],113.6
fluoro,Fc1ccccc1Cl,Fc1c[c]ccc1Cl + [H],113.6
methoxycarbonyl,COC(=O)c1ccccc1Cl,COC(=O)c1c[c]ccc1Cl + [H],113.7
carboxy,O=C(O)c1ccccc1Cl,O=C(O)c1c[c]ccc1Cl + [H],113.7
methylsulfonyl,CS(=O)(=O)c1ccccc1Cl,CS(=O)(=O)c1c[c]ccc1Cl + [H],113.9
trifluoromethyl,FC(F)(F)c1ccccc1Cl,FC(F)(F)c1c[c]ccc1Cl + [H],114.0
cyano,N#Cc1ccccc1Cl,N#Cc1c[c]ccc1Cl + [H],114.1
nitro,O=[N+]([O-])c1ccccc1Cl,O=[N+]([O-])c1c[c]ccc1Cl + [H],114.2

substituent,molecule,product,bond dissociation enthalpy (kcal/mol)
dimethylamino,CN(C)c1nc(N)co1,CN(C)c1nc(N)[c]o1 + [H],109.5
amino,Nc1coc(N)n1,Nc1[c]oc(N)n1 + [H],111.0
acetamido,CC(=O)Nc1nc(N)co1,CC(=O)Nc1nc(N)[c]o1 + [H],112.8
methoxy,COc1nc(N)co1,COc1nc(N)[c]o1 + [H],113.3
hydroxy,Nc1coc(O)n1,Nc1[c]oc(O)n1 + [H],113.7
methylthio,CSc1nc(N)co1,CSc1nc(N)[c]o1 + [H],113.9
mercapto,Nc1coc(S)n1,Nc1[c]oc(S)n1 + [H],114.0
cyclopropyl,Nc1coc(C2CC2)n1,Nc1[c]oc(C2CC2)n1 + [H],114.9
phenyl,Nc1coc(-c2ccccc2)n1,Nc1[c]oc(-c2ccccc2)n1 + [H],114.9
vinyl,C=Cc1nc(N)co1,C=Cc1nc(N)[c]o1 + [H],115.0
fluoro,Nc1coc(F)n1,Nc1[c]oc(F)n1 + [H],115.5
isopropyl,CC(C)c1nc(N)co1,CC(C)c1nc(N)[c]o1 + [H],115.6
tert-butyl,CC(C)(C)c1nc(N)co1,CC(C)(C)c1nc(N)[c]o1 + [H],115.8
ethyl,CCc1nc(N)co1,CCc1nc(N)[c]o1 + [H],115.9
methyl,Cc1nc(N)co1,Cc1nc(N)[c]o1 + [H],115.9
chloro,Nc1coc(Cl)n1,Nc1[c]oc(Cl)n1 + [H],116.0
bromo,Nc1coc(Br)n1,Nc1[c]oc(Br)n1 + [H],116.0
benzyl,Nc1coc(Cc2ccccc2)n1,Nc1[c]oc(Cc2ccccc2)n1 + [H],116.1
aminomethyl,NCc1nc(N)co1,NCc1nc(N)[c]o1 + [H],116.2
acetoxy,CC(=O)Oc1nc(N)co1,CC(=O)Oc1nc(N)[c]o1 + [H],116.2
ethynyl,C#Cc1nc(N)co1,C#Cc1nc(N)[c]o1 + [H],116.3
H,Nc1cocn1,Nc1[c]ocn1 + [H],117.5
hydroxymethyl,Nc1coc(CO)n1,Nc1[c]oc(CO)n1 + [H],117.6
cyano,N#Cc1nc(N)co1,N#Cc1nc(N)[c]o1 + [H],118.2
methylsulfonyl,CS(=O)(=O)c1nc(N)co1,CS(=O)(=O)c1nc(N)[c]o1 + [H],118.8
trifluoromethyl,Nc1coc(C(F)(F)F)n1,Nc1[c]oc(C(F)(F)F)n1 + [H],118.8
carbamoyl,NC(=O)c1nc(N)co1,NC(=O)c1nc(N)[c]o1 + [H],119.6
carboxy,Nc1coc(C(=O)O)n1,Nc1[c]oc(C(=O)O)n1 + [H],119.9
formyl,Nc1coc(C=O)n1,Nc1[c]oc(C=O)n1 + [H],122.0
acetyl,CC(=O)c1nc(N)co1,CC(=O)c1nc(N)[c]o1 + [H],122.0
methoxycarbonyl,COC(=O)c1nc(N)co1,COC(=O)c1nc(N)[c]o1 + [H],122.2
nitro,Nc1coc([N+](=O)[O-])n1,Nc1[c]oc([N+](=O)[O-])n1 + [H],122.9

Deprotonation enthalpy:

substituent,molecule,product,deprotonation enthalpy (kcal/mol)
carboxy,CN(CCl)C(=O)CC(=O)O,CN(CCl)C(=O)[CH-]C(=O)O,330.7
nitro,CN(CCl)C(=O)C[N+](=O)[O-],CN(CCl)C(=O)[CH-][N+](=O)[O-],331.4
formyl,CN(CCl)C(=O)CC=O,CN(CCl)C(=O)[CH-]C=O,334.8
cyano,CN(CCl)C(=O)CC#N,CN(CCl)C(=O)[CH-]C#N,336.5
methylsulfonyl,CN(CCl)C(=O)CS(C)(=O)=O,CN(CCl)C(=O)[CH-]S(C)(=O)=O,338.5
carbamoyl,CN(CCl)C(=O)CC(N)=O,CN(CCl)C(=O)[CH-]C(N)=O,339.6
acetyl,CC(=O)CC(=O)N(C)CCl,CC(=O)[CH-]C(=O)N(C)CCl,339.6
methoxycarbonyl,COC(=O)CC(=O)N(C)CCl,COC(=O)[CH-]C(=O)N(C)CCl,342.2
trifluoromethyl,CN(CCl)C(=O)CC(F)(F)F,CN(CCl)C(=O)[CH-]C(F)(F)F,345.9
methylsulfinyl,CN(CCl)C(=O)CS(C)=O,CN(CCl)C(=O)[CH-]S(C)=O,346.6
phenyl,CN(CCl)C(=O)Cc1ccccc1,CN(CCl)C(=O)[CH-]c1ccccc1,348.1
ethynyl,C#CCC(=O)N(C)CCl,C#C[CH-]C(=O)N(C)CCl,348.2
vinyl,C=CCC(=O)N(C)CCl,C=C[CH-]C(=O)N(C)CCl,349.5
4-methoxyphenyl,COc1ccc(CC(=O)N(C)CCl)cc1,COc1ccc([CH-]C(=O)N(C)CCl)cc1,350.0
acetamido,CC(=O)NCC(=O)N(C)CCl,CC(=O)N[CH-]C(=O)N(C)CCl,351.6
mercapto,CN(CCl)C(=O)CS,CN(CCl)C(=O)[CH-]S,353.3
methylthio,CSCC(=O)N(C)CCl,CS[CH-]C(=O)N(C)CCl,354.3
bromo,CN(CCl)C(=O)CBr,CN(CCl)C(=O)[CH-]Br,354.6
chloro,CN(CCl)C(=O)CCl,CN(CCl)C(=O)[CH-]Cl,354.9
acetoxy,CC(=O)OCC(=O)N(C)CCl,CC(=O)O[CH-]C(=O)N(C)CCl,355.2
hydroxymethyl,CN(CCl)C(=O)CCO,CN(CCl)C(=O)[CH-]CO,356.6
benzyl,CN(CCl)C(=O)CCc1ccccc1,CN(CCl)C(=O)[CH-]Cc1ccccc1,357.8
aminomethyl,CN(CCl)C(=O)CCN,CN(CCl)C(=O)[CH-]CN,359.6
dimethylamino,CN(C)CC(=O)N(C)CCl,CN(C)[CH-]C(=O)N(C)CCl,362.8